Conformers (calculated, isolated molecules, atoms numbered as in the SMILES, hydrogens last, machine-learned potential, ±0.1 kcal/mol)

C=CCC[C@@H](C=C)c1cccs1:

conformer: shape | ΔE (kcal/mol)
- 1: C1-C2-C3-C4 120°; C2-C3-C4-C5 -62°; C3-C4-C5-C6 172°; C4-C5-C6-C7 130°; C4-C5-C8-C9 127° | 0.00
- 2: C1-C2-C3-C4 -120°; C2-C3-C4-C5 64°; C3-C4-C5-C6 65°; C4-C5-C6-C7 -117°; C4-C5-C8-C9 120° | 0.61
- 3: C1-C2-C3-C4 119°; C2-C3-C4-C5 179°; C3-C4-C5-C6 172°; C4-C5-C6-C7 132°; C4-C5-C8-C9 128° | 0.64
- 4: C1-C2-C3-C4 118°; C2-C3-C4-C5 179°; C3-C4-C5-C6 176°; C4-C5-C6-C7 -115°; C4-C5-C8-C9 120° | 0.75
- 5: C1-C2-C3-C4 -118°; C2-C3-C4-C5 -176°; C3-C4-C5-C6 177°; C4-C5-C6-C7 4°; C4-C5-C8-C9 114° | 0.83

N[C@@H]1CN(B(O)O)[C@@H]2OCC[C@@]12C=O:

- 1: H15-N1-C2-C3 -60°; C3-N4-B5-O6 180°; N4-B5-O6-H20 7°; N4-B5-O7-H21 -176°; C11-C12-C13-O14 9°; hydrogen bond O6-H···O9 2.12 Å | 0.00
- 2: H15-N1-C2-C3 51°; C3-N4-B5-O6 178°; N4-B5-O6-H20 7°; N4-B5-O7-H21 -176°; C11-C12-C13-O14 11°; hydrogen bond O6-H···O9 2.13 Å | 1.02
- 3: H15-N1-C2-C3 72°; C3-N4-B5-O6 177°; N4-B5-O6-H20 7°; N4-B5-O7-H21 3°; C11-C12-C13-O14 48°; hydrogen bond O6-H···O9 2.14 Å | 3.96
- 4: H15-N1-C2-C3 70°; C3-N4-B5-O6 166°; N4-B5-O6-H20 176°; N4-B5-O7-H21 -179°; C11-C12-C13-O14 131°; hydrogen bond N1-H···O14 2.18 Å | 6.91
- 5: H15-N1-C2-C3 62°; C3-N4-B5-O6 165°; N4-B5-O6-H20 176°; N4-B5-O7-H21 179°; C11-C12-C13-O14 42° | 7.30

N[C@@H]1CN(B(O)O)[C@H]2OCC[C@@]12C=O:

- 1: H15-N1-C2-C3 -180°; C3-N4-B5-O6 175°; N4-B5-O6-H20 -12°; N4-B5-O7-H21 176°; C11-C12-C13-O14 10°; hydrogen bond O6-H···O9 2.05 Å | 0.00
- 2: H15-N1-C2-C3 175°; C3-N4-B5-O6 166°; N4-B5-O6-H20 -17°; N4-B5-O7-H21 177°; C11-C12-C13-O14 17°; hydrogen bond O6-H···O9 2.24 Å | 0.12
- 3: H15-N1-C2-C3 52°; C3-N4-B5-O6 5°; N4-B5-O6-H20 -179°; N4-B5-O7-H21 -180°; C11-C12-C13-O14 -116° | 3.36
- 4: H15-N1-C2-C3 175°; C3-N4-B5-O6 0°; N4-B5-O6-H20 -177°; N4-B5-O7-H21 -179°; C11-C12-C13-O14 21° | 3.99
- 5: H15-N1-C2-C3 -178°; C3-N4-B5-O6 4°; N4-B5-O6-H20 -179°; N4-B5-O7-H21 -179°; C11-C12-C13-O14 -1° | 5.10

N[C@@H]1CN(B(O)O)[C@H]2OCC[C@]12C=O:

- 1: H15-N1-C2-C3 -179°; C3-N4-B5-O6 -179°; N4-B5-O6-H20 -7°; N4-B5-O7-H21 177°; C11-C12-C13-O14 -11°; hydrogen bond O6-H···O9 2.12 Å | 0.00
- 2: H15-N1-C2-C3 63°; C3-N4-B5-O6 1°; N4-B5-O6-H20 175°; N4-B5-O7-H21 -6°; C11-C12-C13-O14 -121°; hydrogen bond O7-H···O9 2.11 Å | 0.86
- 3: H15-N1-C2-C3 -52°; C3-N4-B5-O6 167°; N4-B5-O6-H20 -13°; N4-B5-O7-H21 178°; C11-C12-C13-O14 101°; hydrogen bond O6-H···O9 2.04 Å | 4.07
- 4: H15-N1-C2-C3 46°; C3-N4-B5-O6 -160°; N4-B5-O6-H20 -177°; N4-B5-O7-H21 5°; C11-C12-C13-O14 -44° | 5.73

Nc1ccc([C@@H](N)CC(=O)O)cc1:

- 1: H14-N1-C2-C3 -156°; C4-C5-C6-N7 -42°; C5-C6-N7-H19 -54°; C5-C6-C8-C9 175°; C6-C8-C9-O10 -1° | 0.00
- 2: H14-N1-C2-C3 157°; C4-C5-C6-N7 114°; C5-C6-N7-H19 -64°; C5-C6-C8-C9 170°; C6-C8-C9-O10 -144°; hydrogen bond O11-H···N7 1.78 Å | 0.44
- 3: H14-N1-C2-C3 156°; C4-C5-C6-N7 -43°; C5-C6-N7-H19 -57°; C5-C6-C8-C9 67°; C6-C8-C9-O10 33° | 1.52
- 4: H14-N1-C2-C3 27°; C4-C5-C6-N7 127°; C5-C6-N7-H19 -55°; C5-C6-C8-C9 65°; C6-C8-C9-O10 26° | 2.17
- 5: H14-N1-C2-C3 27°; C4-C5-C6-N7 144°; C5-C6-N7-H19 -179°; C5-C6-C8-C9 162°; C6-C8-C9-O10 -121° | 2.35

CO[C@@H]1C[C@@H]1/C=C/C(C)(C)C:

- 1: C1-O2-C3-C4 153°; C4-C5-C6-C7 145°; C6-C7-C8-C9 121° | 0.00
- 2: C1-O2-C3-C4 -81°; C4-C5-C6-C7 141°; C6-C7-C8-C9 -1° | 0.88
- 3: C1-O2-C3-C4 154°; C4-C5-C6-C7 -18°; C6-C7-C8-C9 -125° | 1.42
- 4: C1-O2-C3-C4 -80°; C4-C5-C6-C7 32°; C6-C7-C8-C9 0° | 2.38